A relaxed molecule, computed positions (Å). Atoms in the order of the SMILES, hydrogens last

28
C10H16OS
C -0.556 3.205 0.047
C -0.756 1.925 0.850
C -2.189 1.425 0.724
C 0.273 0.837 0.455
C 0.105 0.369 -0.961
C -0.125 -0.899 -1.310
C -0.198 -2.008 -0.320
S 1.003 -3.349 -0.746
C 2.497 -2.357 -0.733
O 0.743 -3.706 -2.162
C 0.002 -1.573 1.092
C 0.229 -0.303 1.427
H 0.474 3.555 0.104
H -1.203 3.996 0.427
H -0.808 3.056 -1.003
H -0.564 2.155 1.902
H -2.889 2.182 1.077
H -2.429 1.202 -0.316
H -2.348 0.517 1.307
H 1.258 1.314 0.538
H 0.166 1.120 -1.739
H -0.237 -1.173 -2.351
H -1.137 -2.560 -0.430
H 3.316 -3.038 -0.950
H 2.627 -1.907 0.250
H 2.420 -1.596 -1.506
H -0.039 -2.339 1.857
H 0.362 -0.050 2.473

Bonds of each atom but hydrogen, with their lengths:
C1: C2 1.524, H13 1.089, H14 1.090, H15 1.090
C2: C1 1.524, C3 1.523, C4 1.549, H16 1.094
C3: C2 1.523, H17 1.090, H18 1.090, H19 1.091
C4: C2 1.549, C5 1.501, C12 1.499, H20 1.098
C5: C4 1.501, C6 1.335, H21 1.083
C6: C5 1.335, C7 1.488, H22 1.082
C7: C6 1.488, S8 1.850, C11 1.491, H23 1.095
S8: C7 1.850, C9 1.793, O10 1.483
C9: S8 1.793, H24 1.087, H25 1.089, H26 1.087
O10: S8 1.483
C11: C7 1.491, C12 1.333, H27 1.083
C12: C4 1.499, C11 1.333, H28 1.084

Double bonds: C5=C6, S8=O10, C11=C12

SMILES: CC(C)[C@@H]1C=C[C@@H]([S@](C)=O)C=C1